Torsional profiles of Fc1ccc(C[SiH3])cc1 (computed, gas phase, the rest relaxed at each angle, atoms numbered as in the SMILES, hydrogens last, ±0.4 kJ/mol):

{"c4_c5_c6_si7_angle_degrees": -150, "relative_energy_kj_per_mol": 7}
{"c4_c5_c6_si7_angle_degrees": -120, "relative_energy_kj_per_mol": 2}
{"c4_c5_c6_si7_angle_degrees": -90, "relative_energy_kj_per_mol": 0}
{"c4_c5_c6_si7_angle_degrees": -60, "relative_energy_kj_per_mol": 2}
{"c4_c5_c6_si7_angle_degrees": -30, "relative_energy_kj_per_mol": 7}
{"c4_c5_c6_si7_angle_degrees": 0, "relative_energy_kj_per_mol": 9}
{"c4_c5_c6_si7_angle_degrees": 30, "relative_energy_kj_per_mol": 7}
{"c4_c5_c6_si7_angle_degrees": 60, "relative_energy_kj_per_mol": 2}
{"c4_c5_c6_si7_angle_degrees": 90, "relative_energy_kj_per_mol": 0}
{"c4_c5_c6_si7_angle_degrees": 120, "relative_energy_kj_per_mol": 2}
{"c4_c5_c6_si7_angle_degrees": 150, "relative_energy_kj_per_mol": 7}
{"c4_c5_c6_si7_angle_degrees": 180, "relative_energy_kj_per_mol": 9}